Calculated conformers (isolated molecules, atoms numbered as in the SMILES, hydrogens last, from a machine-learned potential, ±0.1 kcal/mol):

CC#CN[C@H](C(=O)O)S(C)(=O)=O

conformer: shape | relative energy (kcal/mol)
1: C3-N4-C5-C6 -147°; N4-C5-C6-O7 11°; C5-C6-O8-H18 12°; N4-C5-S9-C10 60°; hydrogen bond N4-H···O7 2.09 Å; hydrogen bond O8-H···O12 1.80 Å | 0.00
2: C3-N4-C5-C6 178°; N4-C5-C6-O7 -38°; C5-C6-O8-H18 176°; N4-C5-S9-C10 38° | 1.89
3: C3-N4-C5-C6 -78°; N4-C5-C6-O7 -26°; C5-C6-O8-H18 177°; N4-C5-S9-C10 -66° | 2.06
4: C3-N4-C5-C6 50°; N4-C5-C6-O7 -100°; C5-C6-O8-H18 -178°; N4-C5-S9-C10 69° | 2.37
5: C3-N4-C5-C6 50°; N4-C5-C6-O7 -96°; C5-C6-O8-H18 -178°; N4-C5-S9-C10 68° | 2.39

C=C(/C=C/CO)c1ccncc1

1: C1-C2-C3-C4 180°; C3-C4-C5-O6 -120°; C4-C5-O6-H19 55°; C1-C2-C7-C8 -91° | 0.00
2: C1-C2-C3-C4 180°; C3-C4-C5-O6 -6°; C4-C5-O6-H19 -65°; C1-C2-C7-C8 88° | 0.08
3: C1-C2-C3-C4 169°; C3-C4-C5-O6 -124°; C4-C5-O6-H19 -168°; C1-C2-C7-C8 -50° | 0.19
4: C1-C2-C3-C4 -180°; C3-C4-C5-O6 0°; C4-C5-O6-H19 180°; C1-C2-C7-C8 -90° | 0.28
5: C1-C2-C3-C4 169°; C3-C4-C5-O6 -119°; C4-C5-O6-H19 -68°; C1-C2-C7-C8 -52° | 0.40

C=C(/C=C\CO)c1ccncc1

1: C1-C2-C3-C4 -43°; C3-C4-C5-O6 -139°; C4-C5-O6-H19 62°; C1-C2-C7-C8 -31° | 0.00
2: C1-C2-C3-C4 -44°; C3-C4-C5-O6 -143°; C4-C5-O6-H19 -178°; C1-C2-C7-C8 -31° | 0.55
3: C1-C2-C3-C4 153°; C3-C4-C5-O6 -140°; C4-C5-O6-H19 63°; C1-C2-C7-C8 -44° | 0.62

NCOC(=O)Oc1onc(NOC(N)=O)c1Cl

1: H18-N1-C2-O3 -60°; N1-C2-O3-C4 -70°; C2-O3-C4-O5 -1°; O3-C4-O6-C7 -178°; C4-O6-C7-O8 90° | 0.00
2: H18-N1-C2-O3 -62°; N1-C2-O3-C4 -179°; C2-O3-C4-O5 0°; O3-C4-O6-C7 178°; C4-O6-C7-O8 112° | 1.42
3: H18-N1-C2-O3 -62°; N1-C2-O3-C4 178°; C2-O3-C4-O5 0°; O3-C4-O6-C7 179°; C4-O6-C7-O8 102° | 1.55
4: H18-N1-C2-O3 -62°; N1-C2-O3-C4 -179°; C2-O3-C4-O5 0°; O3-C4-O6-C7 1°; C4-O6-C7-O8 -96° | 2.73

CC#CCC(=O)N(C)Cc1ccc(Cl)cc1

1: C3-C4-C5-O6 -122°; C4-C5-N7-C8 178°; C5-N7-C9-C10 -109°; N7-C9-C10-C11 18° | 0.00
2: C3-C4-C5-O6 109°; C4-C5-N7-C8 9°; C5-N7-C9-C10 -95°; N7-C9-C10-C11 -112° | 0.06
3: C3-C4-C5-O6 -109°; C4-C5-N7-C8 -9°; C5-N7-C9-C10 98°; N7-C9-C10-C11 -59° | 0.08
4: C3-C4-C5-O6 -117°; C4-C5-N7-C8 9°; C5-N7-C9-C10 -96°; N7-C9-C10-C11 73° | 0.41
5: C3-C4-C5-O6 -120°; C4-C5-N7-C8 6°; C5-N7-C9-C10 -101°; N7-C9-C10-C11 -116° | 0.42

CCC(=O)N(C)Cc1ccc(C(F)(F)F)cc1

1: C1-C2-C3-O4 -4°; C2-C3-N5-C6 12°; C3-N5-C7-C8 -94°; N5-C7-C8-C9 71°; C10-C11-C12-F13 62° | 0.00
2: C1-C2-C3-O4 -1°; C2-C3-N5-C6 13°; C3-N5-C7-C8 -92°; N5-C7-C8-C9 74°; C10-C11-C12-F13 30° | 0.04
3: C1-C2-C3-O4 -7°; C2-C3-N5-C6 8°; C3-N5-C7-C8 -98°; N5-C7-C8-C9 68°; C10-C11-C12-F13 -96° | 0.09
4: C1-C2-C3-O4 94°; C2-C3-N5-C6 9°; C3-N5-C7-C8 -94°; N5-C7-C8-C9 -107°; C10-C11-C12-F13 -83° | 0.71
5: C1-C2-C3-O4 -3°; C2-C3-N5-C6 -177°; C3-N5-C7-C8 -88°; N5-C7-C8-C9 -169°; C10-C11-C12-F13 -157° | 0.75